# Deprotonation enthalpies, calculated (isolated molecules, 298.15 K, ±1.9 kJ/mol)

## O=CC=CC=CCCO

ion formed	atom	deprotonation enthalpy (kJ/mol)
O=CC=CC=CCC[O-]	O	1519

## C#CC=CC=N

ion formed	atom	deprotonation enthalpy (kJ/mol)
[C-]#CC=CC=N	C	1523